House cut from table salt, Na12Cl12, heated, 1.5 ps at each temperature, computed

| temperature (K) | bonds left from before heating | pieces | outcome |
| --- | --- | --- | --- |
| 300 | 100% | 1 | holds its shape |
| 700 | 98% | 1 | bends but holds |
| 1100 | 91% | 1 | bends but holds |
| 1600 | 63% | 1 | loses its order |
| 2200 | 41% | 1 | loses its order |

* * *

Skateboard cut from germanium, Ge62H76, heated, 1.5 ps at each temperature

| temperature (K) | bonds left from before heating | pieces | outcome |
| --- | --- | --- | --- |
| 300 | 100% | 1 | holds its shape |
| 700 | 100% | 1 | holds its shape |
| 1100 | 100% | 1 | holds its shape |
| 1600 | 100% | 1 | holds its shape |
| 2200 | 98% | 1 | bends but holds |